# Tautomers (computed, isolated molecules, 298.15 K, machine-learned potential, ±0.5 kcal/mol)

tautomer A: tautomer B, ΔH (A to B) (kcal/mol), ΔG (A to B) (kcal/mol), B at equilibrium (%)
CS(=O)(=O)N1CCC(=C(O)O)C1: CS(=O)(=O)N1CCC(C(=O)O)C1, -26.2, -25.2, >99
CS(=O)(=O)N1CCC(C(=N)O)C1: CS(=O)(=O)N1CCC(C(N)=O)C1, -13.4, -14.2, >99
CS(=O)(=O)N1CCC(=C(N)O)C1: CS(=O)(=O)N1CCC(C(N)=O)C1, -24.4, -24.1, >99
CS(=O)(=O)N1CCC(=[N+]([O-])O)C1: CS(=O)(=O)N1CCC([N+](=O)[O-])C1, -10.7, -10.4, >99
C=C(O)N1CCC(SC)C1: CSC1CCN(C(C)=O)C1, -24.7, -24.6, >99
CSC1CCN(C(=N)O)C1: CSC1CCN(C(N)=O)C1, -15.1, -14.7, >99
C=C(O)ON1CCC(SC)C1: CSC1CCN(OC(C)=O)C1, -22.0, -22.5, >99
CSN1CCC(=C(N)O)C1: CSN1CCC(C(N)=O)C1, -24.0, -23.7, >99
CSN1CCC(C(=N)O)C1: CSN1CCC(C(N)=O)C1, -12.7, -13.1, >99
CSN1CCC(=CO)C1: CSN1CCC(C=O)C1, -8.0, -7.9, >99